Computed geometry (isolated molecules, Å, at the energy minimum)

20
C7H9N3O
C 0.5259 0.3422 0.1030
H 2.5156 0.1739 1.0330
H 2.7282 -1.2216 -0.8867
N 0.6631 -1.6630 -1.0680
H -2.6594 3.4985 1.0648
H 0.9748 0.8189 -0.7789
O -0.9343 2.3452 1.1112
C -2.1988 2.6094 0.6742
N -2.7188 1.7401 -0.1369
C -0.6533 1.1494 0.5174
C 1.6254 -0.4130 0.8222
H 1.2610 -0.8430 1.7546
H -0.6753 -1.3507 0.5449
H 2.1769 -2.4621 0.2356
C 1.9055 -1.5196 -0.2383
C -0.3086 -0.8623 -0.3695
H 0.3803 -2.6319 -1.1077
C -1.7133 0.8074 -0.2495
N -1.5377 -0.3730 -1.0259
H -1.3573 -0.1448 -1.9993

Structure: c1nc2c(o1)[C@H]1CCN[C@@H]1N2

40
C14H24OS
H 0.0894 -3.5491 2.1972
H -1.6858 -2.0300 2.0557
H 0.7991 -0.0101 -1.9918
C 0.0882 1.6938 -0.0542
H -1.2349 -2.3675 0.4031
C -0.8959 -1.8718 1.3181
H 0.2486 -1.5205 -1.3102
C 1.6426 -0.1713 0.5840
C 1.3973 -2.7857 0.6943
O 0.8133 2.3096 1.0145
C 0.0324 -0.4529 -1.3473
C -1.8186 1.1382 -2.2453
H 0.8663 -3.1744 -0.1777
H 2.0916 -3.5728 0.9929
H -1.1392 3.3817 -0.1418
C 0.2129 0.1464 0.0522
C -1.3304 -0.2917 -2.0176
H -2.9753 2.6580 -1.2677
C 2.2334 -1.5578 0.3034
H 2.3343 3.3111 0.0295
H 0.8136 -2.0198 2.6370
H -1.0242 1.7394 -2.6971
H 1.6302 -0.0125 1.6630
H -3.0261 1.1012 -0.4933
C 0.3720 -2.5715 1.8020
H -0.5770 0.1269 2.0356
H 3.1756 -1.5878 0.8532
C -0.8034 -0.3663 1.0850
C -1.3002 2.3143 0.0157
H 0.5557 1.9926 -0.9982
C 2.1724 2.4781 0.7206
H -1.2693 -0.7962 -2.9845
H 2.5027 -1.6278 -0.7527
C -2.3528 1.8091 -0.9821
H 2.6728 2.6787 1.6647
H -1.7991 -0.0277 0.7991
H -1.6706 2.2155 1.0366
H -2.6282 1.1057 -2.9769
S 2.8787 0.9946 -0.0742
H -2.0921 -0.8297 -1.4450

Structure: C1CC[C@H]2OCS[C@@H]3CCCCC[C@@]23CC1

27
C12H13NO
C -2.3110 3.4727 0.6440
C -1.7109 1.4304 -0.1834
H -2.6795 1.4215 -0.6909
H 2.4604 -2.8689 2.1046
H 4.4295 -1.9427 0.9245
H -2.1937 -0.6966 -1.6255
C -2.4500 4.0378 2.0267
C 2.3554 -2.4699 1.1055
H -0.9692 -2.8329 -1.1601
C -0.8323 0.2967 -0.3940
N -1.3754 2.4102 0.5685
C -1.2109 -0.7316 -1.1644
C 1.1124 -2.4809 0.4827
H 1.9635 -1.0571 -2.4631
H 0.2526 -2.8851 1.0018
H 0.1335 0.3198 0.0936
H -0.2811 -2.0337 -2.5482
C 3.4620 -1.9494 0.4431
H -1.5124 4.5171 2.3049
H -2.6243 3.2357 2.7419
C 3.3181 -1.4412 -0.8431
C 2.0727 -1.4542 -1.4618
C -0.3934 -1.9543 -1.4635
C 0.9581 -1.9752 -0.8072
O -2.8889 3.9086 -0.3251
H 4.1738 -1.0368 -1.3651
H -3.2589 4.7600 2.0536

Structure: CC(=O)/N=C/C=C/Cc1ccccc1

27
C12H13NO
C 2.0544 1.3714 2.4245
H -4.7920 -1.0311 -2.5226
H 1.7264 0.1354 -2.0104
H 3.6114 -1.6559 0.6097
H 1.6117 2.2162 2.9329
H -5.3074 0.6427 -2.4858
H -0.3946 0.9422 -2.7434
O -3.9229 0.2203 0.2098
C 1.8944 -0.3832 0.7680
H 0.3504 1.0569 1.1612
N -2.7113 0.4511 -1.7400
C 1.3426 0.7152 1.4287
C -3.8800 0.1454 -0.9970
C 3.8935 -0.1454 2.1094
C 1.1048 -1.0939 -0.3081
C -0.3458 0.2802 -1.8890
C 3.1749 -0.8043 1.1156
H -1.6391 -0.6437 -0.3686
H -5.9012 -0.4807 -1.2341
C 0.8419 -0.1888 -1.4734
C -5.0559 -0.2100 -1.8573
H 3.8883 1.4540 3.5408
C 3.3338 0.9426 2.7670
H 0.1762 -1.4778 0.1111
C -1.6192 -0.0191 -1.2627
H 4.8867 -0.4840 2.3683
H 1.6781 -1.9557 -0.6545

Structure: CC(=O)/N=C/C=C\Cc1ccccc1